**Calculated electron affinities of radicals (isolated molecules, 298.15 K, from a machine-learned potential, ±0.017 eV)**

radical: anion; electron affinity (eV)
- [O]C1C=C1: [O-]C1C=C1; 1.608
- [O]CC1=CC1: [O-]CC1=CC1; 2.091